Calculated positions (Å), relaxed molecules. Atoms in no particular order

29
C14H14O
H 1.465 -0.526 -1.989
C 2.435 -1.018 2.691
H -2.931 3.553 0.014
H 3.956 0.616 3.087
H 2.593 -1.218 0.094
C -2.495 1.469 -2.614
H 0.673 -2.028 3.182
C 3.245 -0.147 2.890
O -0.773 -0.167 1.892
H 1.914 -3.030 2.435
C 0.251 0.182 -0.306
C -1.429 0.719 -2.123
C 1.439 -2.049 2.406
H 0.037 -2.641 0.903
C 0.865 -0.919 -1.171
H -1.050 2.221 0.880
C -3.042 2.490 -1.849
H 1.058 0.876 -0.034
H -2.892 1.254 -3.597
H -1.013 -0.066 -2.738
C -2.514 2.760 -0.590
C 1.677 -1.749 -0.172
C -0.043 -0.542 1.012
C -0.898 0.978 -0.862
C 0.765 -1.838 1.050
H 1.954 -2.727 -0.562
C -1.450 2.013 -0.101
H 0.074 -1.538 -1.600
H -3.869 3.073 -2.229

Bonds of each atom but hydrogen, with their lengths:
C2: C8 1.206, C13 1.462
C6: C12 1.393, C17 1.388, H19 1.082
C8: C2 1.206, H4 1.061
O9: C23 1.203
C11: C15 1.529, H18 1.099, C23 1.532, C24 1.504
C12: C6 1.393, H20 1.081, C24 1.393
C13: C2 1.462, H7 1.091, H10 1.090, C25 1.529
C15: H1 1.088, C11 1.529, C22 1.532, H28 1.092
C17: C6 1.388, C21 1.392, H29 1.081
C21: H3 1.081, C17 1.392, C27 1.389
C22: H5 1.092, C15 1.532, C25 1.527, H26 1.089
C23: O9 1.203, C11 1.532, C25 1.528
C24: C11 1.504, C12 1.393, C27 1.398
C25: C13 1.529, H14 1.094, C22 1.527, C23 1.528
C27: H16 1.080, C21 1.389, C24 1.398

Double bond: O9=C23
Triple bond: C2#C8
Aromatic bonds: C6:C12, C6:C17, C12:C24, C17:C21, C21:C27, C24:C27

SMILES: C#CC[C@@H]1CC[C@@H](c2ccccc2)C1=O

Atoms in the order of the SMILES: C8, C2, C13, C25, C22, C15, C11, C24, C12, C6, C17, C21, C27, C23, O9

18
C7H9ClO
H 1.579 3.325 1.713
H -0.097 2.736 1.849
Cl -1.087 0.104 1.866
C -0.546 -0.034 0.221
O 1.659 2.670 -0.655
H 0.514 0.650 -1.404
H -2.210 -1.252 -0.399
C -0.481 -1.839 -1.648
C 0.298 0.831 -0.359
H 1.223 1.660 2.252
C 1.000 2.035 0.149
C -0.427 -2.542 -0.322
H 0.436 -1.408 -2.015
H -1.137 -2.231 -2.409
C -1.130 -1.213 -0.449
H -1.036 -3.419 -0.173
C 0.925 2.467 1.586
H 0.520 -2.541 0.198

Bonds of each atom but hydrogen, with their lengths:
Cl3: C4 1.737
C4: Cl3 1.737, C9 1.341, C15 1.476
O5: C11 1.218
C8: C12 1.502, H13 1.078, H14 1.078, C15 1.500
C9: C4 1.341, H6 1.082, C11 1.483
C11: O5 1.218, C9 1.483, C17 1.502
C12: C8 1.502, C15 1.509, H16 1.078, H18 1.080
C15: C4 1.476, H7 1.082, C8 1.500, C12 1.509
C17: H1 1.086, H2 1.089, H10 1.088, C11 1.502

Double bonds: C4=C9, O5=C11

SMILES: CC(=O)/C=C(\Cl)C1CC1

Atoms in the order of the SMILES: C17, C11, O5, C9, C4, Cl3, C15, C8, C12

16
C7H6ClNO
C 0.524 1.164 1.811
H -2.023 -1.067 2.010
N 0.002 -0.938 -2.479
H -1.394 -1.395 -0.369
C 0.187 0.055 -0.316
C -0.518 0.422 2.344
Cl -0.959 0.646 4.002
C 0.597 -0.109 -1.710
H 1.425 0.486 -2.087
H 0.056 -1.565 -4.229
O 0.575 -0.915 -3.752
H 1.682 1.549 0.052
H 1.053 1.874 2.428
C -0.862 -0.681 0.244
C -1.216 -0.502 1.570
C 0.870 0.975 0.478

Bonds of each atom but hydrogen, with their lengths:
C1: C6 1.386, H13 1.079, C16 1.390
N3: C8 1.278, O11 1.396
C5: C8 1.462, C14 1.398, C16 1.394
C6: C1 1.386, Cl7 1.730, C15 1.393
Cl7: C6 1.730
C8: N3 1.278, C5 1.462, H9 1.087
O11: N3 1.396, H10 0.959
C14: H4 1.081, C5 1.398, C15 1.384
C15: H2 1.079, C6 1.393, C14 1.384
C16: C1 1.390, C5 1.394, H12 1.082

Double bond: N3=C8
Aromatic bonds: C1:C6, C1:C16, C5:C14, C5:C16, C6:C15, C14:C15

SMILES: O/N=C/c1ccc(Cl)cc1

Atoms in the order of the SMILES: O11, N3, C8, C5, C14, C15, C6, Cl7, C1, C16

25
C12H9F3O
H 0.422 0.140 -1.824
C -0.307 0.149 0.196
C -0.359 0.878 1.388
F 2.676 4.078 -0.351
H -0.911 0.493 2.231
C -0.964 -1.169 0.071
C 1.010 2.600 0.413
H -1.825 -3.804 -0.519
H 1.602 2.295 -1.625
O -2.943 -0.482 1.201
C 0.401 0.678 -0.886
F 2.189 4.138 1.747
C 1.059 1.896 -0.782
F 0.816 4.941 0.301
C -0.064 -4.440 -1.445
H -0.431 -5.436 -1.647
H 0.269 2.645 2.426
C 1.677 3.938 0.528
H 0.941 -4.201 -1.766
C -0.332 -2.192 -0.559
H -2.761 -2.350 0.509
H 0.677 -2.005 -0.915
C -2.319 -1.351 0.634
C -0.825 -3.530 -0.822
C 0.301 2.093 1.497

Bonds of each atom but hydrogen, with their lengths:
C2: C3 1.398, C6 1.478, C11 1.397
C3: C2 1.398, H5 1.079, C25 1.387
F4: C18 1.338
C6: C2 1.478, C20 1.358, C23 1.479
C7: C13 1.388, C18 1.499, C25 1.391
O10: C23 1.211
C11: H1 1.082, C2 1.397, C13 1.388
F12: C18 1.337
C13: C7 1.388, H9 1.079, C11 1.388
F14: C18 1.341
C15: H16 1.081, H19 1.082, C24 1.340
C18: F4 1.338, C7 1.499, F12 1.337, F14 1.341
C20: C6 1.358, H22 1.086, C24 1.450
C23: C6 1.479, O10 1.211, H21 1.100
C24: H8 1.080, C15 1.340, C20 1.450
C25: C3 1.387, C7 1.391, H17 1.081

Double bonds: C6=C20, O10=C23, C15=C24
Aromatic bonds: C2:C3, C2:C11, C3:C25, C7:C13, C7:C25, C11:C13

SMILES: C=C/C=C(\C=O)c1ccc(C(F)(F)F)cc1

Atoms in the order of the SMILES: C15, C24, C20, C6, C23, O10, C2, C11, C13, C7, C18, F14, F12, F4, C25, C3